**Conformers, calculated (gas phase, atoms numbered as in the SMILES, hydrogens last, from a machine-learned potential, ±0.4 kJ/mol)**

CC(=O)NCNc1cccc(C=O)c1:

conformer,shape,ΔE (kJ/mol)
1,C1-C2-N4-C5 176°; C2-N4-C5-N6 -65°; N4-C5-N6-C7 -62°; C5-N6-C7-C8 161°; C10-C11-C12-O13 -177°,0.00
2,C1-C2-N4-C5 -171°; C2-N4-C5-N6 64°; N4-C5-N6-C7 60°; C5-N6-C7-C8 31°; C10-C11-C12-O13 -180°,5.72
3,C1-C2-N4-C5 -176°; C2-N4-C5-N6 64°; N4-C5-N6-C7 60°; C5-N6-C7-C8 27°; C10-C11-C12-O13 -1°,5.79
4,C1-C2-N4-C5 -179°; C2-N4-C5-N6 119°; N4-C5-N6-C7 -85°; C5-N6-C7-C8 12°; C10-C11-C12-O13 180°,9.90
5,C1-C2-N4-C5 -175°; C2-N4-C5-N6 130°; N4-C5-N6-C7 -82°; C5-N6-C7-C8 -168°; C10-C11-C12-O13 -176°,15.19

CC(=O)NCNc1cccc(CO)c1:

conformer,shape,ΔE (kJ/mol)
1,C1-C2-N4-C5 -172°; C2-N4-C5-N6 64°; N4-C5-N6-C7 60°; C5-N6-C7-C8 -157°; C10-C11-C12-O13 117°,0.00
2,C1-C2-N4-C5 -174°; C2-N4-C5-N6 66°; N4-C5-N6-C7 60°; C5-N6-C7-C8 32°; C10-C11-C12-O13 144°,2.07
3,C1-C2-N4-C5 -176°; C2-N4-C5-N6 66°; N4-C5-N6-C7 60°; C5-N6-C7-C8 28°; C10-C11-C12-O13 -46°,2.52
4,C1-C2-N4-C5 -177°; C2-N4-C5-N6 121°; N4-C5-N6-C7 -85°; C5-N6-C7-C8 -168°; C10-C11-C12-O13 38°,8.36
5,C1-C2-N4-C5 -176°; C2-N4-C5-N6 122°; N4-C5-N6-C7 -83°; C5-N6-C7-C8 12°; C10-C11-C12-O13 -139°,8.64

CC(=O)NCNc1cccc(F)c1:

conformer,shape,ΔE (kJ/mol)
1,C1-C2-N4-C5 176°; C2-N4-C5-N6 -65°; N4-C5-N6-C7 -62°; C5-N6-C7-C8 156°,0.00
2,C1-C2-N4-C5 -175°; C2-N4-C5-N6 66°; N4-C5-N6-C7 61°; C5-N6-C7-C8 29°,1.47
3,C1-C2-N4-C5 175°; C2-N4-C5-N6 -121°; N4-C5-N6-C7 84°; C5-N6-C7-C8 169°,8.18
4,C1-C2-N4-C5 177°; C2-N4-C5-N6 -121°; N4-C5-N6-C7 84°; C5-N6-C7-C8 170°,8.50
5,C1-C2-N4-C5 -179°; C2-N4-C5-N6 121°; N4-C5-N6-C7 -85°; C5-N6-C7-C8 -167°,8.50

CC(=O)NCNc1cccc(N(C)C)c1:

conformer,shape,ΔE (kJ/mol)
1,C1-C2-N4-C5 -172°; C2-N4-C5-N6 64°; N4-C5-N6-C7 57°; C5-N6-C7-C8 38°; C10-C11-N12-C13 -165°,0.00
2,C1-C2-N4-C5 175°; C2-N4-C5-N6 -120°; N4-C5-N6-C7 84°; C5-N6-C7-C8 169°; C10-C11-N12-C13 15°,2.55
3,C1-C2-N4-C5 -174°; C2-N4-C5-N6 120°; N4-C5-N6-C7 -85°; C5-N6-C7-C8 -168°; C10-C11-N12-C13 -17°,3.06
4,C1-C2-N4-C5 172°; C2-N4-C5-N6 -123°; N4-C5-N6-C7 83°; C5-N6-C7-C8 -11°; C10-C11-N12-C13 -21°,9.29
5,C1-C2-N4-C5 -179°; C2-N4-C5-N6 -168°; N4-C5-N6-C7 88°; C5-N6-C7-C8 -22°; C10-C11-N12-C13 164°,12.20

CC(=O)NCNc1cccc(N)c1:

conformer,shape,ΔE (kJ/mol)
1,C1-C2-N4-C5 -175°; C2-N4-C5-N6 66°; N4-C5-N6-C7 60°; C5-N6-C7-C8 29°; C10-C11-N12-H24 28°,0.00
2,C1-C2-N4-C5 -174°; C2-N4-C5-N6 68°; N4-C5-N6-C7 59°; C5-N6-C7-C8 28°; C10-C11-N12-H24 -27°,0.68
3,C1-C2-N4-C5 -178°; C2-N4-C5-N6 120°; N4-C5-N6-C7 -86°; C5-N6-C7-C8 -166°; C10-C11-N12-H24 159°,4.73
4,C1-C2-N4-C5 175°; C2-N4-C5-N6 -118°; N4-C5-N6-C7 86°; C5-N6-C7-C8 169°; C10-C11-N12-H24 29°,5.51
5,C1-C2-N4-C5 -177°; C2-N4-C5-N6 124°; N4-C5-N6-C7 -84°; C5-N6-C7-C8 13°; C10-C11-N12-H24 155°,9.48

CC(=O)NCNc1cccc(S(C)(=O)=O)c1:

conformer,shape,ΔE (kJ/mol)
1,C1-C2-N4-C5 -177°; C2-N4-C5-N6 64°; N4-C5-N6-C7 60°; C5-N6-C7-C8 -158°; C10-C11-S12-C13 -90°,0.00
2,C1-C2-N4-C5 -170°; C2-N4-C5-N6 63°; N4-C5-N6-C7 60°; C5-N6-C7-C8 35°; C10-C11-S12-C13 89°,6.76
3,C1-C2-N4-C5 -178°; C2-N4-C5-N6 66°; N4-C5-N6-C7 62°; C5-N6-C7-C8 24°; C10-C11-S12-C13 -86°,7.57
4,C1-C2-N4-C5 -175°; C2-N4-C5-N6 119°; N4-C5-N6-C7 -82°; C5-N6-C7-C8 -163°; C10-C11-S12-C13 123°,9.58
5,C1-C2-N4-C5 179°; C2-N4-C5-N6 -120°; N4-C5-N6-C7 83°; C5-N6-C7-C8 -11°; C10-C11-S12-C13 83°,11.02